Conformers, computed (isolated molecules, atoms numbered as in the SMILES, hydrogens last, ±0.004 eV):

CO[C@@]1(S(C)(=O)=O)C[C@@H]2CNCCC[C@H]21

| conformer | shape | energy above the lowest (eV) |
| --- | --- | --- |
| 1 | C1-O2-C3-S4 -85°; O2-C3-S4-C5 -58° | 0.000 |
| 2 | C1-O2-C3-S4 -84°; O2-C3-S4-C5 -61° | 0.015 |
| 3 | C1-O2-C3-S4 -84°; O2-C3-S4-C5 -56° | 0.032 |
| 4 | C1-O2-C3-S4 61°; O2-C3-S4-C5 54° | 0.095 |

CO[C@@]1(S(C)(=O)=O)C[C@H]2CNCCC[C@@H]21

| conformer | shape | energy above the lowest (eV) |
| --- | --- | --- |
| 1 | C1-O2-C3-S4 84°; O2-C3-S4-C5 53° | 0.000 |
| 2 | C1-O2-C3-S4 85°; O2-C3-S4-C5 55° | 0.026 |
| 3 | C1-O2-C3-S4 -76°; O2-C3-S4-C5 -49° | 0.056 |
| 4 | C1-O2-C3-S4 -77°; O2-C3-S4-C5 -48° | 0.066 |

CO[C@@]1(S(C)(=O)=O)C[C@H]2CNCCC[C@H]21

| conformer | shape | energy above the lowest (eV) |
| --- | --- | --- |
| 1 | C1-O2-C3-S4 -83°; O2-C3-S4-C5 -54° | 0.000 |
| 2 | C1-O2-C3-S4 63°; O2-C3-S4-C5 50° | 0.031 |
| 3 | C1-O2-C3-S4 -87°; O2-C3-S4-C5 -53° | 0.034 |
| 4 | C1-O2-C3-S4 -84°; O2-C3-S4-C5 -54° | 0.052 |
| 5 | C1-O2-C3-S4 -83°; O2-C3-S4-C5 -54° | 0.113 |

CO[C@@]1(S(C)(=O)=O)CC[C@@H](P(C)C)C[C@H](Br)[C@@H](C)C1

| conformer | shape | energy above the lowest (eV) |
| --- | --- | --- |
| 1 | C1-O2-C3-S4 -80°; O2-C3-S4-C5 -50°; C9-C10-P11-C12 79° | 0.000 |
| 2 | C1-O2-C3-S4 -76°; O2-C3-S4-C5 -46°; C9-C10-P11-C12 -74° | 0.086 |
| 3 | C1-O2-C3-S4 -83°; O2-C3-S4-C5 -47°; C9-C10-P11-C12 -57° | 0.098 |
| 4 | C1-O2-C3-S4 68°; O2-C3-S4-C5 51°; C9-C10-P11-C12 -170° | 0.110 |
| 5 | C1-O2-C3-S4 -171°; O2-C3-S4-C5 49°; C9-C10-P11-C12 -169° | 0.141 |

CO[C@@]1(S(C)(=O)=O)CC[C@H](P(C)C)C[C@@H](Br)[C@@H](C)C1

| conformer | shape | energy above the lowest (eV) |
| --- | --- | --- |
| 1 | C1-O2-C3-S4 -69°; O2-C3-S4-C5 -47°; C9-C10-P11-C12 60° | 0.000 |
| 2 | C1-O2-C3-S4 -69°; O2-C3-S4-C5 -46°; C9-C10-P11-C12 -59° | 0.084 |
| 3 | C1-O2-C3-S4 84°; O2-C3-S4-C5 49°; C9-C10-P11-C12 64° | 0.097 |
| 4 | C1-O2-C3-S4 -62°; O2-C3-S4-C5 85°; C9-C10-P11-C12 63° | 0.166 |
| 5 | C1-O2-C3-S4 78°; O2-C3-S4-C5 38°; C9-C10-P11-C12 -54° | 0.222 |

CO[C@@]1(S(C)(=O)=O)CCNC[C@@H](F)C1

| conformer | shape | energy above the lowest (eV) |
| --- | --- | --- |
| 1 | C1-O2-C3-S4 74°; O2-C3-S4-C5 45° | 0.000 |
| 2 | C1-O2-C3-S4 80°; O2-C3-S4-C5 55° | 0.019 |
| 3 | C1-O2-C3-S4 -74°; O2-C3-S4-C5 -43° | 0.093 |
| 4 | C1-O2-C3-S4 -167°; O2-C3-S4-C5 -40° | 0.112 |
| 5 | C1-O2-C3-S4 62°; O2-C3-S4-C5 160° | 0.142 |